**Bond dissociation enthalpies of C#CCc1cnn[nH]1 (computed, isolated molecules, 298.15 K, machine-learned potential, ±1.9 kJ/mol)**

bond  radicals formed                          bond dissociation enthalpy (kJ/mol)
C-H   C#C[CH]c1cnn[nH]1 + hydrogen atom ([H])  333.8
C-C   C#C[CH2] + [c]1cnn[nH]1                  419.4
N-H   C#CCC1=CN=N[N]1 + hydrogen atom ([H])    441.1
C-C   [C]#C + [CH2]c1cnn[nH]1                  470.2
C-H   C#CCc1[c]nn[nH]1 + hydrogen atom ([H])   500.3
C-H   [C]#CCc1cnn[nH]1 + hydrogen atom ([H])   560.0